Bonds broken and formed (computed, gas phase, 298.15 K, bond dissociation enthalpies in kcal/mol, ±0.5 kcal/mol)

NC(=O)c1cnc(C2CC2)cn1 + Cl (hydrogen chloride) → NC(=O)c1cnc(C2CC2)c(Cl)n1 + [H][H] (hydrogen); broken C-H in NC(=O)c1cnc(C2CC2)cn1 107.7, Cl-H in Cl (hydrogen chloride) 103.0; formed C-Cl in NC(=O)c1cnc(C2CC2)c(Cl)n1 92.0, H-H in [H][H] (hydrogen) 104.1; ΔH 210.7 - 196.1 = 14.6 kcal/mol

NC(=O)c1cnc(N)cn1 + ClCl (chlorine) → NC(=O)Cl + Nc1cnc(Cl)cn1; broken C-C in NC(=O)c1cnc(N)cn1 101.8, Cl-Cl in ClCl (chlorine) 57.8; formed C-Cl in NC(=O)Cl 84.4, C-Cl in Nc1cnc(Cl)cn1 93.5; ΔH 159.6 - 177.9 = -18.3 kcal/mol

NC(=O)c1cnc(O)cn1 + ClCl (chlorine) → Cl (hydrogen chloride) + NC(=O)c1ncc(O)nc1Cl; broken H-C in NC(=O)c1cnc(O)cn1 111.0, Cl-Cl in ClCl (chlorine) 57.8; formed H-Cl in Cl (hydrogen chloride) 103.0, C-Cl in NC(=O)c1ncc(O)nc1Cl 89.9; ΔH 168.8 - 192.9 = -24.1 kcal/mol